**Reaction energies (computed, isolated molecules, 298.15 K, from a machine-learned potential, ±3 kJ/mol)**

reaction: type; heat of reaction (kJ/mol); ΔG (kJ/mol)
CCS(=O)(=O)NCC#N + methane (C) = ethane (CC) + CS(=O)(=O)NCC#N: exchange of groups with methane; 17.4; 13.2
CCS(=O)(=O)NCC#N + chlorine (ClCl) = CC(Cl)S(=O)(=O)NCC#N + hydrogen chloride (Cl): chlorination of a saturated carbon; -109.3; -105.9